## Isomers of C12H23NOS3, computed (isolated molecules, 298.15 K, from a machine-learned potential, ±1.1 kJ/mol)

isomer: relative enthalpy (kJ/mol)
- C[C@@H]([C@@H]1CCCCCS1)N(O)C1CSCSC1: 0
- C[C@@H]([C@H]1CCCCCS1)N(O)C1CSCSC1: 4